Conformers (calculated, gas phase, atoms numbered as in the SMILES, hydrogens last, ±0.1 kcal/mol)

**COc1ccc(CO/C=C/C=O)cc1**

conformer	shape	energy above the lowest (kcal/mol)
1	C1-O2-C3-C4 1°; C5-C6-C7-O8 -93°; C6-C7-O8-C9 180°; C7-O8-C9-C10 0°; C9-C10-C11-O12 180°	0.00
2	C1-O2-C3-C4 179°; C5-C6-C7-O8 -46°; C6-C7-O8-C9 -73°; C7-O8-C9-C10 0°; C9-C10-C11-O12 180°	0.05
3	C1-O2-C3-C4 0°; C5-C6-C7-O8 -42°; C6-C7-O8-C9 -73°; C7-O8-C9-C10 1°; C9-C10-C11-O12 179°	0.26
4	C1-O2-C3-C4 180°; C5-C6-C7-O8 -66°; C6-C7-O8-C9 178°; C7-O8-C9-C10 1°; C9-C10-C11-O12 1°	1.97

**COc1ccc(CO/C=C\C=O)cc1**

conformer	shape	energy above the lowest (kcal/mol)
1	C1-O2-C3-C4 179°; C5-C6-C7-O8 -55°; C6-C7-O8-C9 -65°; C7-O8-C9-C10 176°; C9-C10-C11-O12 -179°	0.00
2	C1-O2-C3-C4 -179°; C5-C6-C7-O8 -50°; C6-C7-O8-C9 -66°; C7-O8-C9-C10 176°; C9-C10-C11-O12 -179°	0.02
3	C1-O2-C3-C4 1°; C5-C6-C7-O8 129°; C6-C7-O8-C9 -64°; C7-O8-C9-C10 -178°; C9-C10-C11-O12 -179°	0.03
4	C1-O2-C3-C4 -1°; C5-C6-C7-O8 -45°; C6-C7-O8-C9 -66°; C7-O8-C9-C10 175°; C9-C10-C11-O12 -180°	0.08

**COc1ccc(CO/C=C/N)cc1**

conformer	shape	energy above the lowest (kcal/mol)
1	C1-O2-C3-C4 -180°; C5-C6-C7-O8 -147°; C6-C7-O8-C9 73°; C7-O8-C9-C10 -2°; C9-C10-N11-H23 131°	0.00
2	C1-O2-C3-C4 1°; C5-C6-C7-O8 -95°; C6-C7-O8-C9 180°; C7-O8-C9-C10 2°; C9-C10-N11-H23 9°	0.12
3	C1-O2-C3-C4 0°; C5-C6-C7-O8 146°; C6-C7-O8-C9 -74°; C7-O8-C9-C10 6°; C9-C10-N11-H23 134°	0.45

**COc1ccc(CO/C=C\N)cc1**

conformer	shape	energy above the lowest (kcal/mol)
1	C1-O2-C3-C4 -1°; C5-C6-C7-O8 -139°; C6-C7-O8-C9 67°; C7-O8-C9-C10 164°; C9-C10-N11-H23 -145°	0.00
2	C1-O2-C3-C4 -2°; C5-C6-C7-O8 -39°; C6-C7-O8-C9 -68°; C7-O8-C9-C10 -167°; C9-C10-N11-H23 19°	0.06
3	C1-O2-C3-C4 -1°; C5-C6-C7-O8 -129°; C6-C7-O8-C9 67°; C7-O8-C9-C10 166°; C9-C10-N11-H23 18°	0.10
4	C1-O2-C3-C4 -179°; C5-C6-C7-O8 -142°; C6-C7-O8-C9 67°; C7-O8-C9-C10 178°; C9-C10-N11-H23 -145°	0.10
5	C1-O2-C3-C4 -179°; C5-C6-C7-O8 -72°; C6-C7-O8-C9 178°; C7-O8-C9-C10 -152°; C9-C10-N11-H23 -146°	0.50

**COc1ccc(CO/C=C/O)cc1**

conformer	shape	energy above the lowest (kcal/mol)
1	C1-O2-C3-C4 180°; C5-C6-C7-O8 -40°; C6-C7-O8-C9 -73°; C7-O8-C9-C10 3°; C9-C10-O11-H23 1°	0.00
2	C1-O2-C3-C4 -179°; C5-C6-C7-O8 126°; C6-C7-O8-C9 178°; C7-O8-C9-C10 2°; C9-C10-O11-H23 -1°	0.06
3	C1-O2-C3-C4 -180°; C5-C6-C7-O8 -149°; C6-C7-O8-C9 72°; C7-O8-C9-C10 -2°; C9-C10-O11-H23 143°	0.23
4	C1-O2-C3-C4 179°; C5-C6-C7-O8 -91°; C6-C7-O8-C9 180°; C7-O8-C9-C10 -1°; C9-C10-O11-H23 -179°	0.64

**COc1ccc(CO/C=C/[SiH3])cc1**

conformer	shape	energy above the lowest (kcal/mol)
1	C1-O2-C3-C4 -1°; C5-C6-C7-O8 -118°; C6-C7-O8-C9 180°; C7-O8-C9-C10 -1°	0.00
2	C1-O2-C3-C4 -179°; C5-C6-C7-O8 -40°; C6-C7-O8-C9 -73°; C7-O8-C9-C10 0°	0.05
3	C1-O2-C3-C4 179°; C5-C6-C7-O8 -150°; C6-C7-O8-C9 74°; C7-O8-C9-C10 -2°	0.07
4	C1-O2-C3-C4 180°; C5-C6-C7-O8 -131°; C6-C7-O8-C9 -178°; C7-O8-C9-C10 -1°	0.22
5	C1-O2-C3-C4 -180°; C5-C6-C7-O8 -51°; C6-C7-O8-C9 -67°; C7-O8-C9-C10 176°	1.28